## Calculated vibrations (isolated molecules, harmonic)

### N[C@H]1CC[C@H](S)C1, C5H11NS

Harmonic vibrations (cm^-1): 16, 138, 213, 260, 300, 329, 389, 415, 492, 727, 772, 778, 853, 883, 896, 939, 956, 976, 1021, 1040, 1065, 1113, 1179, 1207, 1221, 1269, 1286, 1296, 1320, 1340, 1355, 1386, 1393, 1484, 1487, 1511, 1657, 2687, 3004, 3039, 3054, 3065, 3087, 3099, 3105, 3124, 3495, 3582
Zero-point energy: 4.296 eV
Entropy at 298.15 K (vibrations below 60 cm^-1 counted as 60): 363.4 J/(mol K)
Rotational constants (GHz): 4.381, 1.344, 1.188

### N[C@H]1CC[C@@H](S)C1, C5H11NS

Harmonic vibrations (cm^-1): 71, 184, 266, 299, 336, 354, 392, 400, 568, 683, 738, 822, 855, 876, 898, 932, 937, 1001, 1025, 1034, 1042, 1117, 1173, 1177, 1217, 1251, 1282, 1300, 1327, 1336, 1357, 1389, 1398, 1483, 1491, 1506, 1656, 2691, 3003, 3043, 3050, 3073, 3083, 3094, 3108, 3128, 3493, 3579
Zero-point energy: 4.310 eV
Entropy at 298.15 K (vibrations below 60 cm^-1 counted as 60): 354.8 J/(mol K)
Rotational constants (GHz): 3.437, 1.660, 1.467

### CC(=O)N[C@H](C)CCc1nc(Cl)n(C#Cc2conn2)n1, C12H13ClN6O2

Harmonic vibrations (cm^-1): 12, 17, 26, 38, 48, 62, 67, 70, 104, 127, 140, 144, 172, 178, 222, 230, 254, 306, 322, 350, 388, 402, 420, 447, 466, 486, 493, 516, 545, 549, 589, 622, 625, 668, 673, 691, 699, 737, 807, 843, 868, 911, 925, 961, 974, 994, 1011, 1029, 1031, 1055, 1061, 1098, 1131, 1137, 1157, 1182, 1207, 1242, 1254, 1299, 1312, 1319, 1335, 1353, 1374, 1391, 1401, 1408, 1413, 1444, 1473, 1478, 1481, 1489, 1494, 1499, 1502, 1512, 1568, 1584, 1631, 1738, 2346, 3034, 3035, 3046, 3050, 3053, 3094, 3111, 3119, 3135, 3138, 3149, 3292, 3563
Zero-point energy: 6.909 eV
Entropy at 298.15 K (vibrations below 60 cm^-1 counted as 60): 636.0 J/(mol K)
Rotational constants (GHz): 0.763, 0.093, 0.088

### Cc1cnc(F)c(NO)c1, C6H7FN2O

Harmonic vibrations (cm^-1): 73, 100, 147, 176, 223, 300, 332, 373, 390, 462, 480, 569, 579, 607, 705, 755, 804, 865, 898, 930, 1006, 1026, 1049, 1068, 1177, 1217, 1268, 1326, 1347, 1393, 1421, 1459, 1468, 1495, 1507, 1525, 1648, 1658, 3044, 3110, 3131, 3185, 3210, 3528, 3826
Zero-point energy: 3.525 eV
Entropy at 298.15 K (vibrations below 60 cm^-1 counted as 60): 395.0 J/(mol K)
Rotational constants (GHz): 1.853, 1.187, 0.732

### C#CCN1C[C@H](NCC)CC[C@]1(C)N(C)C, C13H25N3

Harmonic vibrations (cm^-1): 36, 46, 59, 86, 101, 128, 143, 169, 204, 228, 234, 249, 258, 286, 293, 309, 314, 328, 350, 360, 386, 420, 438, 452, 469, 491, 515, 546, 586, 635, 644, 665, 714, 783, 809, 825, 862, 877, 919, 929, 948, 962, 992, 1005, 1025, 1036, 1066, 1073, 1084, 1105, 1123, 1129, 1147, 1165, 1177, 1183, 1191, 1216, 1223, 1245, 1272, 1285, 1300, 1306, 1311, 1331, 1337, 1358, 1378, 1381, 1397, 1400, 1406, 1419, 1426, 1435, 1468, 1482, 1488, 1492, 1494, 1498, 1503, 1506, 1507, 1512, 1514, 1520, 1522, 1529, 1530, 2177, 2906, 2943, 2947, 2955, 2956, 3024, 3036, 3037, 3044, 3068, 3076, 3078, 3079, 3083, 3088, 3106, 3111, 3120, 3128, 3128, 3129, 3132, 3147, 3463, 3490
Zero-point energy: 10.105 eV
Entropy at 298.15 K (vibrations below 60 cm^-1 counted as 60): 556.9 J/(mol K)
Rotational constants (GHz): 0.660, 0.385, 0.292

### CO/N=C\c1cnn[nH]1, C4H6N4O

Harmonic vibrations (cm^-1): 68, 104, 154, 187, 216, 285, 379, 532, 627, 654, 700, 743, 808, 851, 903, 915, 990, 1076, 1097, 1110, 1147, 1186, 1220, 1231, 1303, 1344, 1377, 1451, 1474, 1490, 1518, 1567, 1684, 3052, 3137, 3162, 3202, 3277, 3664
Zero-point energy: 3.093 eV
Entropy at 298.15 K (vibrations below 60 cm^-1 counted as 60): 374.0 J/(mol K)
Rotational constants (GHz): 4.757, 1.006, 0.835